**Bond dissociation enthalpy by substituent, calculated (gas phase, 298.15 K, ±0.018 eV)**

| substituent | molecule | product | bond dissociation enthalpy (eV) |
| --- | --- | --- | --- |
| cyano | N#CCOCBr | N#C[CH]OCBr + [H] | 3.931 |
| mercapto | SCOCBr | S[CH]OCBr + [H] | 4.116 |
| cyclopropyl | BrCOCC1CC1 | BrCO[CH]C1CC1 + [H] | 4.146 |
| methyl | CCOCBr | C[CH]OCBr + [H] | 4.195 |
| dimethylamino | CN(C)COCBr | CN(C)[CH]OCBr + [H] | 4.198 |
| isopropyl | CC(C)COCBr | CC(C)[CH]OCBr + [H] | 4.217 |
| chloro | ClCOCBr | Cl[CH]OCBr + [H] | 4.254 |
| methoxy | COCOCBr | CO[CH]OCBr + [H] | 4.267 |